Computed deprotonation enthalpies (gas phase, 298.15 K, from a machine-learned potential, ±0.5 kcal/mol)

**O=C(CC1CC1)C(F)(F)F**

ion formed,atom,deprotonation enthalpy (kcal/mol)
O=C([CH-]C1CC1)C(F)(F)F,C,345.9

**O=C(CC1CCC1)c1ccc([N+](=O)[O-])cc1**

ion formed,atom,deprotonation enthalpy (kcal/mol)
O=C([CH-]C1CCC1)c1ccc([N+](=O)[O-])cc1,C,346.2

**O=C(CC1CCC1)c1ccncc1**

ion formed,atom,deprotonation enthalpy (kcal/mol)
O=C([CH-]C1CCC1)c1ccncc1,C,351.2

**O=C(CCF)C1CCC1**

ion formed,atom,deprotonation enthalpy (kcal/mol)
O=C([CH-]CF)C1CCC1,C,354.7
O=C(CCF)[C-]1CCC1,C,362.9

**O=C(CCO)CC(F)(F)F**

ion formed,atom,deprotonation enthalpy (kcal/mol)
O=C([CH-]C(F)(F)F)CCO,C,339.4
O=C([CH-]CO)CC(F)(F)F,C,347.9
O=C(CC[O-])CC(F)(F)F,O,357.3

**O=C(CCO)CC(F)F**

ion formed,atom,deprotonation enthalpy (kcal/mol)
O=C([CH-]C(F)F)CCO,C,340.6
O=C([CH-]CO)CC(F)F,C,348.0
O=C(CC[O-])CC(F)F,O,358.3

**O=C(CCO)Cc1ccccc1**

ion formed,atom,deprotonation enthalpy (kcal/mol)
O=C([CH-]c1ccccc1)CCO,C,346.4
O=C([CH-]CO)Cc1ccccc1,C,354.0
O=C(CC[O-])Cc1ccccc1,O,361.8

**O=C(CCc1ccccc1)c1ccco1**

ion formed,atom,deprotonation enthalpy (kcal/mol)
O=C([CH-]Cc1ccccc1)c1ccco1,C,354.7